## Computed proton affinities (gas phase, 298.15 K, from a machine-learned potential, ±0.5 kcal/mol)

### O=C(NBr)NOC(F)(F)F

ion formed: atom, proton affinity (kcal/mol)
[OH+]=C(NBr)NOC(F)(F)F: O, 197.3

### O=C(NBr)Nc1ccc(Cl)cc1

[OH+]=C(NBr)Nc1ccc(Cl)cc1: O, 209.4

### O=C(NC1CO1)NC(F)(F)F

[OH+]=C(NC1CO1)NC(F)(F)F: O, 205.1

### O=C(NCCl)NCc1ccccc1

[OH+]=C(NCCl)NCc1ccccc1: O, 218.1

### O=C(NCF)NCc1ccccc1

[OH+]=C(NCF)NCc1ccccc1: O, 217.7

### O=C(NCO)NCF

OCNC(=[OH+])NCF: O, 209.3

### O=C(NCO)NCO

OCNC(=[OH+])NCO: O, 214.2

### O=C(NCc1ccccc1)NC1CCC1

[OH+]=C(NCc1ccccc1)NC1CCC1: O, 226.0